Computed bond lengths and angles of Nc1[nH]nnc1C(=O)N[C@@H]1CC[C@H]2O[C@@H]12 (gas phase, atoms numbered as in the SMILES, hydrogens last):

| bond | length (Å) |
| --- | --- |
| N1-C2 | 1.370 |
| C2:N3 | 1.346 |
| N3:N4 | 1.365 |
| N4:N5 | 1.291 |
| N5:C6 | 1.364 |
| C6-C7 | 1.462 |
| C7=O8 | 1.231 |
| C7-N9 | 1.348 |
| N9-C10 | 1.451 |
| C10-C11 | 1.539 |
| C11-C12 | 1.538 |
| C12-C13 | 1.507 |
| C13-O14 | 1.436 |
| O14-C15 | 1.426 |
| C6:C2 | 1.379 |
| C15-C10 | 1.511 |
| C15-C13 | 1.466 |
| N1-H16 | 1.006 |
| N1-H17 | 1.013 |
| N3-H18 | 1.004 |
| N9-H19 | 1.008 |
| C10-H20 | 1.088 |
| C11-H21 | 1.087 |
| C11-H22 | 1.087 |
| C12-H23 | 1.092 |
| C12-H24 | 1.089 |
| C13-H25 | 1.081 |
| C15-H26 | 1.082 |

| angle | value (degrees) |
| --- | --- |
| N1-C2-N3 | 126.0 |
| N1-C2-C6 | 130.4 |
| N3-C2-C6 | 103.5 |
| C2-N3-N4 | 111.5 |
| N3-N4-N5 | 106.7 |
| N4-N5-C6 | 109.6 |
| N5-C6-C7 | 125.5 |
| N5-C6-C2 | 108.7 |
| C7-C6-C2 | 125.7 |
| C6-C7-O8 | 120.8 |
| C6-C7-N9 | 115.3 |
| O8-C7-N9 | 124.0 |
| C7-N9-C10 | 122.2 |
| N9-C10-C11 | 112.9 |